Bond lengths and angles, computed (isolated molecules, atoms numbered as in the SMILES, hydrogens last)

CC(=O)NCC(=O)/C=C(/O)C(F)(F)F:

bond: length (Å)
- C1-C2: 1.507
- C2=O3: 1.220
- C2-N4: 1.355
- N4-C5: 1.431
- C5-C6: 1.512
- C6=O7: 1.215
- C6-C8: 1.469
- C8=C9: 1.341
- C9-O10: 1.344
- C9-C11: 1.528
- C11-F12: 1.322
- C11-F13: 1.353
- C11-F14: 1.322

angle: value (degrees)
- C1-C2-O3: 122.5
- C1-C2-N4: 115.9
- O3-C2-N4: 121.6
- C2-N4-C5: 120.8
- N4-C5-C6: 109.8
- C5-C6-O7: 121.2
- C5-C6-C8: 114.1
- O7-C6-C8: 124.7
- C6-C8-C9: 126.5
- C8-C9-O10: 119.3
- C8-C9-C11: 125.5
- O10-C9-C11: 115.2
- C9-C11-F12: 112.4
- C9-C11-F13: 108.5

COCc1cccnc1N:

bond: length (Å)
- C1-O2: 1.414
- O2-C3: 1.421
- C3-C4: 1.501
- C4:C5: 1.381
- C5:C6: 1.394
- C6:C7: 1.384
- C7:N8: 1.338
- N8:C9: 1.332
- C9-N10: 1.375
- C9:C4: 1.413

angle: value (degrees)
- C1-O2-C3: 112.2
- O2-C3-C4: 113.3
- C3-C4-C5: 122.5
- C3-C4-C9: 120.1
- C5-C4-C9: 117.5
- C4-C5-C6: 120.1
- C5-C6-C7: 117.6
- C6-C7-N8: 124.0
- C7-N8-C9: 117.8
- N8-C9-N10: 116.9
- N8-C9-C4: 123.1
- N10-C9-C4: 119.9

NC[C@@H](c1ccccc1)C(F)F:

bond: length (Å)
- N1-C2: 1.460
- C2-C3: 1.528
- C3-C4: 1.511
- C4:C5: 1.397
- C5:C6: 1.390
- C6:C7: 1.391
- C7:C8: 1.389
- C8:C9: 1.391
- C3-C10: 1.513
- C10-F11: 1.363
- C10-F12: 1.361
- C9:C4: 1.394

angle: value (degrees)
- N1-C2-C3: 108.8
- C2-C3-C4: 112.1
- C2-C3-C10: 111.6
- C4-C3-C10: 111.9
- C3-C4-C5: 121.5
- C3-C4-C9: 119.8
- C5-C4-C9: 118.7
- C4-C5-C6: 120.5
- C5-C6-C7: 120.3
- C6-C7-C8: 119.6
- C7-C8-C9: 120.0
- C8-C9-C4: 120.9
- C3-C10-F11: 111.5
- C3-C10-F12: 109.8

CN(C)C#CCCl:

bond: length (Å)
- C1-N2: 1.457
- N2-C3: 1.457
- N2-C4: 1.345
- C4#C5: 1.209
- C5-C6: 1.444
- C6-Cl7: 1.806

angle: value (degrees)
- C1-N2-C3: 113.9
- C1-N2-C4: 115.0
- C3-N2-C4: 115.1
- N2-C4-C5: 178.1
- C4-C5-C6: 178.9
- C5-C6-Cl7: 112.8

O=C(CCl)OCC(F)(F)F:

bond: length (Å)
- O1=C2: 1.195
- C2-C3: 1.510
- C3-Cl4: 1.758
- C2-O5: 1.351
- O5-C6: 1.420
- C6-C7: 1.508
- C7-F8: 1.332
- C7-F9: 1.332
- C7-F10: 1.335

angle: value (degrees)
- O1-C2-C3: 127.7
- O1-C2-O5: 123.9
- C3-C2-O5: 108.4
- C2-C3-Cl4: 112.1
- C2-O5-C6: 113.9
- O5-C6-C7: 106.7
- C6-C7-F8: 111.9
- C6-C7-F9: 112.0
- C6-C7-F10: 109.1
- F8-C7-F9: 107.8
- F8-C7-F10: 108.0
- F9-C7-F10: 108.0